# Acidities (computed, gas phase, 298.15 K, ±0.02 eV)

## SC1C=CCCC1Oc1ccccc1

ion formed	atom	deprotonation enthalpy (eV)
[S-]C1C=CCCC1Oc1ccccc1	S	14.871

## C#CN1CCC(Cl)CC1

ion formed	atom	deprotonation enthalpy (eV)
[C-]#CN1CCC(Cl)CC1	C	16.344